Car of single atoms of S and Zn, Zn11S15, computed:

Start (Å):
S (-7.69, -0.03, 0.07); Zn (-5.48, -0.06, -0.01); Zn (-3.10, -0.09, 0.03); S (-0.91, -0.00, 0.01); Zn (1.43, 0.05, 0.09); S (3.51, -0.11, -0.03); S (5.82, -0.02, -0.07); Zn (7.61, 0.39, 0.04); S (7.63, 2.68, 0.01); Zn (5.78, 3.12, 0.03); S (3.66, 3.32, 0.05); S (2.58, 5.36, -0.05); Zn (0.95, 6.12, 0.06); S (-1.35, 6.05, -0.01); Zn (-3.26, 5.57, -0.01); S (-4.34, 3.59, 0.05); S (-6.31, 3.13, 0.01); Zn (-7.78, 2.24, 0.01); S (-2.45, -2.26, -0.01); S (-6.67, -2.31, -0.02); S (-5.70, -4.10, 0.07); S (-3.59, -4.11, -0.04); Zn (6.71, -2.33, -0.07); S (2.39, -2.31, 0.01); Zn (3.52, -4.11, -0.06); Zn (5.67, -4.15, -0.00)

Relaxed: Zn11S15
Energy released: 23.9 eV, ±2%

Heated to 2200 K, 1.5 ps at each temperature: Zn10S15 and Zn